Enthalpies of isomers, calculated (isolated molecules, 298.15 K)

**C14H24N4OS (±0.3 kcal/mol)**

| isomer | relative enthalpy (kcal/mol) |
| --- | --- |
| CS[C@@]12CCCCN[C@]1(Oc1cn[nH]c1)CCCNC2 | 0.9 |
| CS[C@@]12CCCCN[C@@]1(Oc1cn[nH]c1)CCCNC2 | 0.0 |

**C8H13NO (±0.5 kcal/mol)**

| isomer | relative enthalpy (kcal/mol) |
| --- | --- |
| CO[C@@H]1CCC[C@@H](C#N)C1 | 12.0 |
| N#C[C@@H]1CCC[C@@H](CO)C1 | 3.9 |
| N#C[C@H]1CC[C@@H](CO)CC1 | 3.9 |
| N#C[C@@H]1CCCC[C@@H]1CO | 3.1 |
| C=C[C@@H]1CCC[C@H]1C(N)=O | 0.0 |

**C15H12FN (±0.7 kcal/mol)**

| isomer | relative enthalpy (kcal/mol) |
| --- | --- |
| N#Cc1ccc([C@@H](CF)c2ccccc2)cc1 | 10.5 |
| N#C[C@@H](Cc1ccc(F)cc1)c1ccccc1 | 9.0 |
| N#Cc1ccc(CCc2ccc(F)cc2)cc1 | 7.0 |
| Fc1cc2cccc(Cc3ccccc3)c2[nH]1 | 1.7 |
| Fc1cccc2cc(Cc3ccccc3)[nH]c12 | 0.0 |

**C9H16OS (±0.5 kcal/mol)**

| isomer | relative enthalpy (kcal/mol) |
| --- | --- |
| CO[C@@H]1CC[C@@H]2SCC[C@@H]2C1 | 7.3 |
| C[C@@H]1C[C@@H]2C[C@@H](CO)S[C@@H]2C1 | 0.0 |

**C14H16O3 (±0.3 kcal/mol)**

| isomer | relative enthalpy (kcal/mol) |
| --- | --- |
| C=CO[C@@H](/C=C\C(=O)OC)Cc1ccccc1 | 0.6 |
| C=CO[C@@H](/C=C/C(=O)OC)Cc1ccccc1 | 0.0 |

**C7H11NOS2 (±0.2 kcal/mol)**

| isomer | relative enthalpy (kcal/mol) |
| --- | --- |
| C=C[C@@H](NC(C)=O)S/C=C/S | 2.2 |
| C=C[C@@H](NC(C)=O)S/C=C\S | 0.0 |

**C17H26Cl2N2O (±0.3 kcal/mol)**

| isomer | relative enthalpy (kcal/mol) |
| --- | --- |
| C[C@@]1([C@@H](CO)CCCc2cc(Cl)c(N)[nH]2)CC[C@@]2(Cl)C[C@H]2C1 | 2.3 |
| C[C@@]1([C@H](CO)CCCc2cc(Cl)c(N)[nH]2)CC[C@@]2(Cl)C[C@H]2C1 | 0.8 |
| C[C@@]1([C@H](CO)CCCc2cc(Cl)c(N)[nH]2)CC[C@]2(Cl)C[C@@H]2C1 | 0.0 |

**C10H16 (±0.2 kcal/mol)**

| isomer | relative enthalpy (kcal/mol) |
| --- | --- |
| C=CC/C=C(/C)C1CCC1 | 0.7 |
| C=CC/C=C(\C)C1CCC1 | 0.0 |